Relaxed molecules: calculated positions (Å); atoms in the order of the SMILES, hydrogens last

atom x y z
C1 -1.364 -1.345 -0.265
C2 -0.376 -0.667 0.682
C3 -1.146 0.224 1.654
C4 0.385 -1.741 1.458
C5 0.643 0.196 -0.041
C6 1.228 -0.142 -1.381
C7 0.285 1.022 -1.241
C8 0.811 2.407 -1.361
F9 2.041 2.535 -0.843
F10 0.025 3.291 -0.728
F11 0.883 2.804 -2.640
H12 -2.058 -1.954 0.315
H13 -0.862 -2.004 -0.973
H14 -1.956 -0.620 -0.823
H15 -1.683 1.008 1.119
H16 -1.872 -0.360 2.222
H17 -0.469 0.703 2.362
H18 1.088 -1.290 2.159
H19 -0.307 -2.365 2.026
H20 0.947 -2.384 0.780
H21 1.341 0.679 0.633
H22 0.852 -1.001 -1.914
H23 2.272 0.082 -1.541
H24 -0.704 0.922 -1.662

Bonds of each atom but hydrogen, with their lengths:
C1: C2 1.527, H12 1.090, H13 1.090, H14 1.090
C2: C1 1.527, C3 1.527, C4 1.528, C5 1.519
C3: C2 1.527, H15 1.091, H16 1.091, H17 1.090
C4: C2 1.528, H18 1.090, H19 1.091, H20 1.090
C5: C2 1.519, C6 1.501, C7 1.500, H21 1.084
C6: C5 1.501, C7 1.505, H22 1.079, H23 1.080
C7: C5 1.500, C6 1.505, C8 1.486, H24 1.080
C8: C7 1.486, F9 1.341, F10 1.342, F11 1.341
F9: C8 1.341
F10: C8 1.342
F11: C8 1.341

SMILES: CC(C)(C)[C@H]1C[C@@H]1C(F)(F)F

---

atom x y z
C1 0.603 0.799 2.865
C2 -0.548 0.608 1.892
C3 -0.123 0.448 0.471
C4 1.110 0.374 -0.052
C5 0.967 0.027 -1.519
C6 0.481 -1.448 -1.567
C7 -0.945 -1.357 -0.962
C8 -1.095 0.159 -0.657
C9 -0.342 0.760 -1.849
H10 1.264 -0.068 2.861
H11 0.237 0.940 3.881
H12 1.198 1.672 2.596
H13 -1.239 1.454 1.960
H14 -1.138 -0.269 2.179
H15 2.047 0.412 0.483
H16 1.828 0.238 -2.149
H17 1.137 -2.106 -1.000
H18 0.449 -1.809 -2.595
H19 -1.698 -1.676 -1.683
H20 -1.064 -1.963 -0.065
H21 -2.119 0.488 -0.491
H22 -0.765 0.473 -2.813
H23 -0.244 1.843 -1.786

Bonds of each atom but hydrogen, with their lengths:
C1: C2 1.519, H10 1.090, H11 1.089, H12 1.090
C2: C1 1.519, C3 1.492, H13 1.094, H14 1.095
C3: C2 1.492, C4 1.341, C8 1.517
C4: C3 1.341, C5 1.514, H15 1.080
C5: C4 1.514, C6 1.554, C9 1.536, H16 1.088
C6: C5 1.554, C7 1.552, H17 1.088, H18 1.090
C7: C6 1.552, C8 1.554, H19 1.090, H20 1.089
C8: C3 1.517, C7 1.554, C9 1.533, H21 1.088
C9: C5 1.536, C8 1.533, H22 1.091, H23 1.089

Double bond: C3=C4

SMILES: CCC1=C[C@H]2CC[C@@H]1C2

---

atom x y z
N1 -1.928 -2.645 0.148
C2 -0.515 -2.763 0.495
C3 0.181 -1.422 0.344
C4 -0.396 -0.403 1.286
O5 -1.103 -0.641 2.217
O6 -0.179 0.941 0.977
C7 1.034 1.382 0.522
O8 2.046 0.743 0.602
C9 0.901 2.740 -0.075
Si10 0.533 2.626 -1.924
H11 -2.337 -3.562 0.034
H12 -2.424 -2.198 0.909
H13 -0.343 -3.143 1.507
H14 -0.049 -3.460 -0.201
H15 0.075 -1.048 -0.675
H16 1.246 -1.503 0.553
H17 0.092 3.285 0.407
H18 1.840 3.273 0.056
H19 1.699 2.048 -2.614
H20 0.268 3.983 -2.431
H21 -0.646 1.769 -2.138

Bonds of each atom but hydrogen, with their lengths:
N1: C2 1.460, H11 1.011, H12 1.012
C2: N1 1.460, C3 1.518, H13 1.095, H14 1.090
C3: C2 1.518, C4 1.503, H15 1.091, H16 1.088
C4: C3 1.503, O5 1.193, O6 1.396
O5: C4 1.193
O6: C4 1.396, C7 1.369
C7: O6 1.369, O8 1.200, C9 1.489
O8: C7 1.200
C9: C7 1.489, Si10 1.889, H17 1.088, H18 1.088
Si10: C9 1.889, H19 1.473, H20 1.473, H21 1.473

Double bonds: C4=O5, C7=O8

SMILES: NCCC(=O)OC(=O)C[SiH3]